Calculated positions (Å), a relaxed molecule. Atoms in the order of the SMILES, hydrogens last

## CO/C(=C/CC(C)=O)C1CC1

Angles: C1–O2–C3 117°, O2–C3–C4 124°, O2–C3–C9 111°, C4–C3–C9 124°, C3–C4–C5 123°, C4–C5–C6 111°, C5–C6–C7 117°, C5–C6–O8 121°, C7–C6–O8 122°, C3–C9–C10 120°, C3–C9–C11 120°, C10–C9–C11 59°, C9–C10–C11 60°, C9–C11–C10 60°

C3=C4 E: O2 and C5 on opposite sides

25
CO/C(=C/CC(C)=O)C1CC1
C 1.889 1.840 1.253
O 0.925 0.871 1.606
C 0.051 0.480 0.640
C 0.040 0.964 -0.613
C -0.952 0.508 -1.656
C -0.592 -0.863 -2.198
C 0.652 -0.951 -3.043
O -1.270 -1.838 -1.952
C -0.886 -0.540 1.147
C -0.419 -1.527 2.190
C -1.390 -0.452 2.569
H 2.486 2.008 2.142
H 1.413 2.774 0.946
H 2.529 1.480 0.445
H 0.770 1.700 -0.913
H -0.949 1.222 -2.481
H -1.965 0.455 -1.262
H 1.474 -0.420 -2.565
H 0.919 -1.990 -3.208
H 0.463 -0.468 -4.003
H -1.573 -0.930 0.412
H 0.594 -1.420 2.541
H -0.783 -2.538 2.096
H -1.013 0.362 3.166
H -2.419 -0.726 2.740